## Conformers (calculated, gas phase, atoms numbered as in the SMILES, hydrogens last, from a machine-learned potential, ±0.1 kcal/mol)

### OC[C@@]1(Br)CCCC[C@@H]1OC/C=N/O

{"conformer": "1", "shape": "H15-O1-C2-C3 64°; O1-C2-C3-Br4 -64°; C8-C9-O10-C11 83°; C9-O10-C11-C12 74°; O10-C11-C12-N13 -117°; C2 on C3 equatorial; Br4 on C3 axial; O10 on C9 equatorial", "energy_above_the_lowest_kcal_per_mol": 0.00}
{"conformer": "2", "shape": "H15-O1-C2-C3 -83°; O1-C2-C3-Br4 179°; C8-C9-O10-C11 147°; C9-O10-C11-C12 -57°; O10-C11-C12-N13 110°; C2 on C3 equatorial; Br4 on C3 axial; O10 on C9 equatorial; hydrogen bond O1-H···N13 2.10 Å", "energy_above_the_lowest_kcal_per_mol": 0.33}
{"conformer": "3", "shape": "H15-O1-C2-C3 171°; O1-C2-C3-Br4 177°; C8-C9-O10-C11 110°; C9-O10-C11-C12 -71°; O10-C11-C12-N13 116°; C2 on C3 equatorial; Br4 on C3 axial; O10 on C9 equatorial", "energy_above_the_lowest_kcal_per_mol": 1.16}
{"conformer": "4", "shape": "H15-O1-C2-C3 39°; O1-C2-C3-Br4 53°; C8-C9-O10-C11 64°; C9-O10-C11-C12 -98°; O10-C11-C12-N13 130°; C2 on C3 equatorial; Br4 on C3 axial; O10 on C9 equatorial; hydrogen bond O1-H···O10 1.93 Å", "energy_above_the_lowest_kcal_per_mol": 1.95}
{"conformer": "5", "shape": "H15-O1-C2-C3 84°; O1-C2-C3-Br4 177°; C8-C9-O10-C11 87°; C9-O10-C11-C12 -176°; O10-C11-C12-N13 -125°; C2 on C3 equatorial; Br4 on C3 axial; O10 on C9 equatorial", "energy_above_the_lowest_kcal_per_mol": 1.96}

### OC[C@@]1(Br)CCCC[C@@H]1OC/C=N\O

{"conformer": "1", "shape": "H15-O1-C2-C3 65°; O1-C2-C3-Br4 -65°; C8-C9-O10-C11 68°; C9-O10-C11-C12 169°; O10-C11-C12-N13 179°; C2 on C3 equatorial; Br4 on C3 axial; O10 on C9 equatorial", "energy_above_the_lowest_kcal_per_mol": 0.00}
{"conformer": "2", "shape": "H15-O1-C2-C3 -61°; O1-C2-C3-Br4 64°; C8-C9-O10-C11 78°; C9-O10-C11-C12 170°; O10-C11-C12-N13 175°; C2 on C3 axial; Br4 on C3 equatorial; O10 on C9 axial", "energy_above_the_lowest_kcal_per_mol": 0.62}
{"conformer": "3", "shape": "H15-O1-C2-C3 -60°; O1-C2-C3-Br4 64°; C8-C9-O10-C11 120°; C9-O10-C11-C12 -75°; O10-C11-C12-N13 139°; C2 on C3 axial; Br4 on C3 equatorial; O10 on C9 axial", "energy_above_the_lowest_kcal_per_mol": 1.47}
{"conformer": "4", "shape": "H15-O1-C2-C3 59°; O1-C2-C3-Br4 -62°; C8-C9-O10-C11 120°; C9-O10-C11-C12 -72°; O10-C11-C12-N13 115°; C2 on C3 axial; Br4 on C3 equatorial; O10 on C9 axial", "energy_above_the_lowest_kcal_per_mol": 1.90}
{"conformer": "5", "shape": "H15-O1-C2-C3 -49°; O1-C2-C3-Br4 57°; C8-C9-O10-C11 128°; C9-O10-C11-C12 -70°; O10-C11-C12-N13 114°; C2 on C3 equatorial; Br4 on C3 axial; O10 on C9 equatorial", "energy_above_the_lowest_kcal_per_mol": 1.95}

### OCC1([C@@H](CC[C@@H]2CCCCCC[C@@H]2Cl)C(F)F)CCCCCC1

{"conformer": "1", "shape": "H25-O1-C2-C3 84°; O1-C2-C3-C4 -57°; C2-C3-C4-C5 -177°; C3-C4-C5-C6 -143°; C4-C5-C6-C7 170°", "energy_above_the_lowest_kcal_per_mol": 0.00}
{"conformer": "2", "shape": "H25-O1-C2-C3 -78°; O1-C2-C3-C4 -77°; C2-C3-C4-C5 -75°; C3-C4-C5-C6 -174°; C4-C5-C6-C7 57°", "energy_above_the_lowest_kcal_per_mol": 1.36}
{"conformer": "3", "shape": "H25-O1-C2-C3 173°; O1-C2-C3-C4 75°; C2-C3-C4-C5 -165°; C3-C4-C5-C6 -65°; C4-C5-C6-C7 -174°", "energy_above_the_lowest_kcal_per_mol": 1.61}
{"conformer": "4", "shape": "H25-O1-C2-C3 67°; O1-C2-C3-C4 50°; C2-C3-C4-C5 56°; C3-C4-C5-C6 -168°; C4-C5-C6-C7 163°", "energy_above_the_lowest_kcal_per_mol": 3.13}

### OCC1([C@@H](CC[C@H]2CCCCCC[C@H]2Cl)C(F)F)CCCCCC1

{"conformer": "1", "shape": "H25-O1-C2-C3 173°; O1-C2-C3-C4 167°; C2-C3-C4-C5 -55°; C3-C4-C5-C6 -147°; C4-C5-C6-C7 -173°", "energy_above_the_lowest_kcal_per_mol": 0.00}
{"conformer": "2", "shape": "H25-O1-C2-C3 -71°; O1-C2-C3-C4 -60°; C2-C3-C4-C5 164°; C3-C4-C5-C6 -173°; C4-C5-C6-C7 170°", "energy_above_the_lowest_kcal_per_mol": 0.27}
{"conformer": "3", "shape": "H25-O1-C2-C3 61°; O1-C2-C3-C4 -81°; C2-C3-C4-C5 -51°; C3-C4-C5-C6 -161°; C4-C5-C6-C7 164°", "energy_above_the_lowest_kcal_per_mol": 1.74}
{"conformer": "4", "shape": "H25-O1-C2-C3 -74°; O1-C2-C3-C4 172°; C2-C3-C4-C5 41°; C3-C4-C5-C6 58°; C4-C5-C6-C7 169°", "energy_above_the_lowest_kcal_per_mol": 1.97}
{"conformer": "5", "shape": "H25-O1-C2-C3 -74°; O1-C2-C3-C4 -63°; C2-C3-C4-C5 -40°; C3-C4-C5-C6 -61°; C4-C5-C6-C7 -170°", "energy_above_the_lowest_kcal_per_mol": 3.88}

### OC[C@@]1(C(F)F)CCCC[C@H]1F

{"conformer": "1", "shape": "H13-O1-C2-C3 175°; O1-C2-C3-C4 57°; C2-C3-C4-F5 62°; C2 on C3 equatorial; C4 on C3 axial; F12 on C11 axial", "energy_above_the_lowest_kcal_per_mol": 0.00}
{"conformer": "2", "shape": "H13-O1-C2-C3 -61°; O1-C2-C3-C4 -166°; C2-C3-C4-F5 -58°; C2 on C3 equatorial; C4 on C3 axial; F12 on C11 axial", "energy_above_the_lowest_kcal_per_mol": 0.04}
{"conformer": "3", "shape": "H13-O1-C2-C3 167°; O1-C2-C3-C4 -61°; C2-C3-C4-F5 -174°; C2 on C3 axial; C4 on C3 equatorial; F12 on C11 equatorial", "energy_above_the_lowest_kcal_per_mol": 0.31}
{"conformer": "4", "shape": "H13-O1-C2-C3 -61°; O1-C2-C3-C4 74°; C2-C3-C4-F5 -62°; C2 on C3 equatorial; C4 on C3 axial; F12 on C11 axial", "energy_above_the_lowest_kcal_per_mol": 1.20}
{"conformer": "5", "shape": "H13-O1-C2-C3 -178°; O1-C2-C3-C4 -180°; C2-C3-C4-F5 -180°; C2 on C3 axial; C4 on C3 equatorial; F12 on C11 equatorial", "energy_above_the_lowest_kcal_per_mol": 1.23}

### OC[C@@]1([C@@H](NO)c2cnco2)CC[C@@H](Oc2nn[nH]n2)C1

{"conformer": "1", "shape": "H22-O1-C2-C3 78°; O1-C2-C3-C4 83°; C2-C3-C4-N5 -66°; C3-C4-N5-O6 79°; C4-N5-O6-H27 -93°; hydrogen bond O6-H···O1 1.88 Å", "energy_above_the_lowest_kcal_per_mol": 0.00}
{"conformer": "2", "shape": "H22-O1-C2-C3 -173°; O1-C2-C3-C4 -57°; C2-C3-C4-N5 178°; C3-C4-N5-O6 -171°; C4-N5-O6-H27 122°", "energy_above_the_lowest_kcal_per_mol": 2.14}
{"conformer": "3", "shape": "H22-O1-C2-C3 -72°; O1-C2-C3-C4 -56°; C2-C3-C4-N5 178°; C3-C4-N5-O6 -167°; C4-N5-O6-H27 -51°", "energy_above_the_lowest_kcal_per_mol": 3.48}
{"conformer": "4", "shape": "H22-O1-C2-C3 -83°; O1-C2-C3-C4 74°; C2-C3-C4-N5 -56°; C3-C4-N5-O6 73°; C4-N5-O6-H27 122°; hydrogen bond O1-H···O6 1.88 Å", "energy_above_the_lowest_kcal_per_mol": 3.62}
{"conformer": "5", "shape": "H22-O1-C2-C3 -64°; O1-C2-C3-C4 -170°; C2-C3-C4-N5 -50°; C3-C4-N5-O6 -159°; C4-N5-O6-H27 -120°; hydrogen bond O1-H···N17 2.04 Å", "energy_above_the_lowest_kcal_per_mol": 4.00}